**Bonds broken and formed (calculated, isolated molecules, 298.15 K, bond dissociation enthalpies in kcal/mol, ±0.6 kcal/mol)**

Nc1ccc(CC[N+](=O)[O-])cc1 + bromine (BrBr) → Nc1ccc(CC(Br)[N+](=O)[O-])cc1 + hydrogen bromide (Br): ΔH -7.8 kcal/mol
  broken: C-H in Nc1ccc(CC[N+](=O)[O-])cc1 96.8, Br-Br in bromine (BrBr) 46.0
  formed: C-Br in Nc1ccc(CC(Br)[N+](=O)[O-])cc1 63.4, H-Br in hydrogen bromide (Br) 87.2